## Calculated proton affinities (isolated molecules, 298.15 K, ±2 kJ/mol)

### O=C(C[SiH3])[N+](=O)[O-]

ion formed	atom	proton affinity (kJ/mol)
O=[N+]([O-])C(=[OH+])C[SiH3]	O	743.0

### O=C(Cc1ccccc1)CC1CC1

ion formed	atom	proton affinity (kJ/mol)
[OH+]=C(Cc1ccccc1)CC1CC1	O	867.0

### O=C(Cc1ccccc1)Oc1ccccc1

ion formed	atom	proton affinity (kJ/mol)
[OH+]=C(Cc1ccccc1)Oc1ccccc1	O	860.5
O=C(Cc1ccccc1)[OH+]c1ccccc1	O	789.6

### O=C(Cc1cccs1)C(F)F

ion formed	atom	proton affinity (kJ/mol)
[OH+]=C(Cc1cccs1)C(F)F	O	786.1

### O=C(Cc1cccs1)c1ccccc1

ion formed	atom	proton affinity (kJ/mol)
[OH+]=C(Cc1cccs1)c1ccccc1	O	887.1

### O=C(Cc1ccncc1)Oc1ccccc1

ion formed	atom	proton affinity (kJ/mol)
O=C(Cc1cc[nH+]cc1)Oc1ccccc1	N	949.2
[OH+]=C(Cc1ccncc1)Oc1ccccc1	O	836.5
O=C(Cc1ccncc1)[OH+]c1ccccc1	O	765.3

### O=C(Cl)CC1CC1

ion formed	atom	proton affinity (kJ/mol)
[OH+]=C(Cl)CC1CC1	O	774.0

### O=C(Cl)CC1CCC1

ion formed	atom	proton affinity (kJ/mol)
[OH+]=C(Cl)CC1CCC1	O	765.4